Bond lengths and angles of CS[C@@H](NC(C)=O)NC(=O)c1ccccc1 (calculated, isolated molecules, atoms numbered as in the SMILES, hydrogens last)

| bond | length (Å) |
| --- | --- |
| C1-S2 | 1.801 |
| S2-C3 | 1.829 |
| C3-N4 | 1.446 |
| N4-C5 | 1.362 |
| C5-C6 | 1.507 |
| C5=O7 | 1.221 |
| C3-N8 | 1.427 |
| N8-C9 | 1.360 |
| C9=O10 | 1.222 |
| C9-C11 | 1.496 |
| C11:C12 | 1.394 |
| C12:C13 | 1.388 |
| C13:C14 | 1.392 |
| C14:C15 | 1.390 |
| C15:C16 | 1.390 |
| C16:C11 | 1.396 |

| angle | value (degrees) |
| --- | --- |
| C1-S2-C3 | 98.2 |
| S2-C3-N4 | 108.1 |
| S2-C3-N8 | 113.3 |
| N4-C3-N8 | 111.5 |
| C3-N4-C5 | 123.5 |
| N4-C5-C6 | 115.5 |
| N4-C5-O7 | 122.7 |
| C6-C5-O7 | 121.8 |
| C3-N8-C9 | 121.4 |
| N8-C9-O10 | 122.5 |
| N8-C9-C11 | 115.7 |
| O10-C9-C11 | 121.8 |
| C9-C11-C12 | 117.1 |
| C9-C11-C16 | 123.3 |